A molecule relaxed and distorted: calculated positions (Å); atoms in the order of the SMILES, hydrogens last

## N#Cc1ccc([C@@H]2C(=O)NC(=O)[C@@H]2CO)cc1

Relaxed:
atom x y z
N1 -1.041 5.621 -0.122
C2 -0.828 4.498 0.063
C3 -0.567 3.107 0.293
C4 0.587 2.520 -0.232
C5 0.839 1.176 -0.002
C6 -0.048 0.403 0.747
C7 0.188 -1.073 0.975
C8 1.673 -1.354 1.201
O9 2.359 -0.974 2.111
N10 2.118 -2.117 0.132
C11 1.133 -2.455 -0.774
O12 1.320 -3.024 -1.824
C13 -0.195 -1.982 -0.215
C14 -1.067 -1.392 -1.320
O15 -1.471 -2.391 -2.226
C16 -1.193 1.002 1.270
C17 -1.458 2.345 1.047
H18 1.276 3.118 -0.809
H19 1.741 0.736 -0.406
H20 -0.343 -1.368 1.878
H21 3.083 -2.380 0.016
H22 -0.706 -2.874 0.155
H23 -1.972 -0.969 -0.887
H24 -0.535 -0.583 -1.828
H25 -0.668 -2.809 -2.560
H26 -1.882 0.413 1.860
H27 -2.344 2.806 1.457

38.4 kJ/mol higher:
atom x y z
N1 -1.034 5.647 -0.103
C2 -0.857 4.491 0.073
C3 -0.551 3.106 0.326
C4 0.604 2.526 -0.217
C5 0.841 1.188 -0.034
C6 -0.053 0.389 0.740
C7 0.173 -1.059 0.987
C8 1.658 -1.342 1.220
O9 2.349 -1.018 2.122
N10 2.128 -2.118 0.138
C11 1.108 -2.510 -0.757
O12 1.339 -3.017 -1.822
C13 -0.196 -1.973 -0.184
C14 -1.080 -1.385 -1.324
O15 -1.463 -2.400 -2.248
C16 -1.223 0.994 1.289
C17 -1.447 2.332 1.028
H18 1.289 3.139 -0.802
H19 1.723 0.735 -0.407
H20 -0.331 -1.370 1.860
H21 3.070 -2.360 0.029
H22 -0.670 -2.861 0.153
H23 -2.007 -0.957 -0.894
H24 -0.523 -0.612 -1.812
H25 -0.642 -2.804 -2.569
H26 -1.897 0.420 1.875
H27 -2.360 2.814 1.431